Bond lengths and angles, computed (isolated molecules, atoms numbered as in the SMILES, hydrogens last)

c1cc(CS[C@H]2CCO[C@H]3CCNCC[C@H]32)c2cncnc2c1:

{"bond": "C1:C2", "length_angstrom": 1.415}
{"bond": "C2:C3", "length_angstrom": 1.374}
{"bond": "C3-C4", "length_angstrom": 1.499}
{"bond": "C4-S5", "length_angstrom": 1.821}
{"bond": "S5-C6", "length_angstrom": 1.818}
{"bond": "C6-C7", "length_angstrom": 1.527}
{"bond": "C7-C8", "length_angstrom": 1.524}
{"bond": "C8-O9", "length_angstrom": 1.415}
{"bond": "O9-C10", "length_angstrom": 1.424}
{"bond": "C10-C11", "length_angstrom": 1.520}
{"bond": "C11-C12", "length_angstrom": 1.524}
{"bond": "C12-N13", "length_angstrom": 1.461}
{"bond": "N13-C14", "length_angstrom": 1.458}
{"bond": "C14-C15", "length_angstrom": 1.524}
{"bond": "C15-C16", "length_angstrom": 1.531}
{"bond": "C3:C17", "length_angstrom": 1.425}
{"bond": "C17:C18", "length_angstrom": 1.415}
{"bond": "C18:N19", "length_angstrom": 1.314}
{"bond": "N19:C20", "length_angstrom": 1.359}
{"bond": "C20:N21", "length_angstrom": 1.310}
{"bond": "N21:C22", "length_angstrom": 1.363}
{"bond": "C22:C23", "length_angstrom": 1.415}
{"bond": "C23:C1", "length_angstrom": 1.369}
{"bond": "C16-C6", "length_angstrom": 1.539}
{"bond": "C22:C17", "length_angstrom": 1.412}
{"bond": "C16-C10", "length_angstrom": 1.538}
{"bond": "C1-H24", "length_angstrom": 1.081}
{"bond": "C2-H25", "length_angstrom": 1.083}
{"bond": "C4-H26", "length_angstrom": 1.091}
{"bond": "C4-H27", "length_angstrom": 1.089}
{"bond": "C6-H28", "length_angstrom": 1.095}
{"bond": "C7-H29", "length_angstrom": 1.092}
{"bond": "C7-H30", "length_angstrom": 1.091}
{"bond": "C8-H31", "length_angstrom": 1.088}
{"bond": "C8-H32", "length_angstrom": 1.099}
{"bond": "C10-H33", "length_angstrom": 1.101}
{"bond": "C11-H34", "length_angstrom": 1.092}
{"bond": "C11-H35", "length_angstrom": 1.092}
{"bond": "C12-H36", "length_angstrom": 1.090}
{"bond": "C12-H37", "length_angstrom": 1.096}
{"bond": "N13-H38", "length_angstrom": 1.009}
{"bond": "C14-H39", "length_angstrom": 1.099}
{"bond": "C14-H40", "length_angstrom": 1.092}
{"bond": "C15-H41", "length_angstrom": 1.090}
{"bond": "C15-H42", "length_angstrom": 1.092}
{"bond": "C16-H43", "length_angstrom": 1.089}
{"bond": "C18-H44", "length_angstrom": 1.083}
{"bond": "C20-H45", "length_angstrom": 1.082}
{"bond": "C23-H46", "length_angstrom": 1.080}

{"angle": "C2-C1-C23", "value_degrees": 120.8}
{"angle": "C1-C2-C3", "value_degrees": 121.5}
{"angle": "C2-C3-C4", "value_degrees": 120.0}
{"angle": "C2-C3-C17", "value_degrees": 118.3}
{"angle": "C4-C3-C17", "value_degrees": 121.6}
{"angle": "C3-C4-S5", "value_degrees": 114.6}
{"angle": "C4-S5-C6", "value_degrees": 102.1}
{"angle": "S5-C6-C7", "value_degrees": 108.2}
{"angle": "S5-C6-C16", "value_degrees": 115.3}
{"angle": "C7-C6-C16", "value_degrees": 109.3}
{"angle": "C6-C7-C8", "value_degrees": 110.0}
{"angle": "C7-C8-O9", "value_degrees": 112.7}
{"angle": "C8-O9-C10", "value_degrees": 111.0}
{"angle": "O9-C10-C11", "value_degrees": 108.4}

c1cc(CS[C@H]2CCO[C@@H]3CCNCC[C@H]32)c2cncnc2c1:

{"bond": "C1:C2", "length_angstrom": 1.414}
{"bond": "C2:C3", "length_angstrom": 1.375}
{"bond": "C3-C4", "length_angstrom": 1.499}
{"bond": "C4-S5", "length_angstrom": 1.822}
{"bond": "S5-C6", "length_angstrom": 1.818}
{"bond": "C6-C7", "length_angstrom": 1.525}
{"bond": "C7-C8", "length_angstrom": 1.538}
{"bond": "C8-O9", "length_angstrom": 1.418}
{"bond": "O9-C10", "length_angstrom": 1.422}
{"bond": "C10-C11", "length_angstrom": 1.516}
{"bond": "C11-C12", "length_angstrom": 1.528}
{"bond": "C12-N13", "length_angstrom": 1.464}
{"bond": "N13-C14", "length_angstrom": 1.462}
{"bond": "C14-C15", "length_angstrom": 1.522}
{"bond": "C15-C16", "length_angstrom": 1.528}
{"bond": "C3:C17", "length_angstrom": 1.425}
{"bond": "C17:C18", "length_angstrom": 1.416}
{"bond": "C18:N19", "length_angstrom": 1.314}
{"bond": "N19:C20", "length_angstrom": 1.359}
{"bond": "C20:N21", "length_angstrom": 1.310}
{"bond": "N21:C22", "length_angstrom": 1.363}
{"bond": "C22:C23", "length_angstrom": 1.415}
{"bond": "C23:C1", "length_angstrom": 1.369}
{"bond": "C16-C6", "length_angstrom": 1.545}
{"bond": "C22:C17", "length_angstrom": 1.412}
{"bond": "C16-C10", "length_angstrom": 1.546}
{"bond": "C1-H24", "length_angstrom": 1.081}
{"bond": "C2-H25", "length_angstrom": 1.082}
{"bond": "C4-H26", "length_angstrom": 1.091}
{"bond": "C4-H27", "length_angstrom": 1.089}
{"bond": "C6-H28", "length_angstrom": 1.092}
{"bond": "C7-H29", "length_angstrom": 1.089}
{"bond": "C7-H30", "length_angstrom": 1.091}
{"bond": "C8-H31", "length_angstrom": 1.095}
{"bond": "C8-H32", "length_angstrom": 1.088}
{"bond": "C10-H33", "length_angstrom": 1.097}
{"bond": "C11-H34", "length_angstrom": 1.090}
{"bond": "C11-H35", "length_angstrom": 1.093}
{"bond": "C12-H36", "length_angstrom": 1.099}
{"bond": "C12-H37", "length_angstrom": 1.090}
{"bond": "N13-H38", "length_angstrom": 1.009}
{"bond": "C14-H39", "length_angstrom": 1.090}
{"bond": "C14-H40", "length_angstrom": 1.101}
{"bond": "C15-H41", "length_angstrom": 1.091}
{"bond": "C15-H42", "length_angstrom": 1.094}
{"bond": "C16-H43", "length_angstrom": 1.093}
{"bond": "C18-H44", "length_angstrom": 1.083}
{"bond": "C20-H45", "length_angstrom": 1.082}
{"bond": "C23-H46", "length_angstrom": 1.080}

{"angle": "C2-C1-C23", "value_degrees": 120.8}
{"angle": "C1-C2-C3", "value_degrees": 121.5}
{"angle": "C2-C3-C4", "value_degrees": 119.7}
{"angle": "C2-C3-C17", "value_degrees": 118.3}
{"angle": "C4-C3-C17", "value_degrees": 121.9}
{"angle": "C3-C4-S5", "value_degrees": 114.3}
{"angle": "C4-S5-C6", "value_degrees": 101.4}
{"angle": "S5-C6-C7", "value_degrees": 109.7}
{"angle": "S5-C6-C16", "value_degrees": 115.8}
{"angle": "C7-C6-C16", "value_degrees": 109.3}
{"angle": "C6-C7-C8", "value_degrees": 108.1}
{"angle": "C7-C8-O9", "value_degrees": 111.8}
{"angle": "C8-O9-C10", "value_degrees": 110.9}
{"angle": "O9-C10-C11", "value_degrees": 106.8}

O=C(CCC(=O)B(O)O)OC(F)(F)F:

{"bond": "O1=C2", "length_angstrom": 1.197}
{"bond": "C2-C3", "length_angstrom": 1.498}
{"bond": "C3-C4", "length_angstrom": 1.522}
{"bond": "C4-C5", "length_angstrom": 1.525}
{"bond": "C5=O6", "length_angstrom": 1.223}
{"bond": "C5-B7", "length_angstrom": 1.618}
{"bond": "B7-O8", "length_angstrom": 1.351}
{"bond": "B7-O9", "length_angstrom": 1.347}
{"bond": "C2-O10", "length_angstrom": 1.373}
{"bond": "O10-C11", "length_angstrom": 1.376}
{"bond": "C11-F12", "length_angstrom": 1.321}
{"bond": "C11-F13", "length_angstrom": 1.320}
{"bond": "C11-F14", "length_angstrom": 1.318}
{"bond": "C3-H15", "length_angstrom": 1.091}
{"bond": "C3-H16", "length_angstrom": 1.090}
{"bond": "C4-H17", "length_angstrom": 1.090}
{"bond": "C4-H18", "length_angstrom": 1.089}
{"bond": "O8-H19", "length_angstrom": 0.961}
{"bond": "O9-H20", "length_angstrom": 0.963}

{"angle": "O1-C2-C3", "value_degrees": 126.9}
{"angle": "O1-C2-O10", "value_degrees": 123.1}
{"angle": "C3-C2-O10", "value_degrees": 110.0}
{"angle": "C2-C3-C4", "value_degrees": 111.7}
{"angle": "C3-C4-C5", "value_degrees": 111.7}
{"angle": "C4-C5-O6", "value_degrees": 118.4}
{"angle": "C4-C5-B7", "value_degrees": 123.1}
{"angle": "O6-C5-B7", "value_degrees": 118.5}
{"angle": "C5-B7-O8", "value_degrees": 117.5}
{"angle": "C5-B7-O9", "value_degrees": 123.0}
{"angle": "O8-B7-O9", "value_degrees": 119.5}
{"angle": "C2-O10-C11", "value_degrees": 118.3}
{"angle": "O10-C11-F12", "value_degrees": 111.8}
{"angle": "O10-C11-F13", "value_degrees": 111.7}